Computed forces (±0.9 kJ/mol/Å), one bond to hydrogen stretched or pressed. Atoms in the order of the SMILES, hydrogens last

molecule	bond	relaxed length (Å)	length (Å)	force on H, away from its neighbour (kJ/mol/Å)	energy above the relaxed shape (kJ/mol)
C#CC[C@H]1C=C[C@@H](CN)C=C1	N9–H21	1.014	0.932	440.3	16.3
C=C(C)CO[SiH2]OC(F)(F)F	Si6–H20	1.466	1.906	-323.4	97.9